## Computed conformers (gas phase, atoms numbered as in the SMILES, hydrogens last, ±0.4 kJ/mol)

### O/N=C/c1ccc2nc(Br)sc2c1

conformer: shape | ΔE (kJ/mol)
1: H14-O1-N2-C3 -180°; N2-C3-C4-C5 0° | 0.00
2: H14-O1-N2-C3 180°; N2-C3-C4-C5 179° | 0.34

### NC(=O)CC(=O)/N=C/C1CC1

1: H12-N1-C2-O3 7°; N1-C2-C4-C5 28°; C2-C4-C5-O6 -23°; C4-C5-N7-C8 -139°; N7-C8-C9-C10 147°; hydrogen bond N1-H···O6 1.97 Å | 0.00
2: H12-N1-C2-O3 168°; N1-C2-C4-C5 28°; C2-C4-C5-O6 -22°; C4-C5-N7-C8 -139°; N7-C8-C9-C10 -34°; hydrogen bond N1-H···O6 1.97 Å | 0.84
3: H12-N1-C2-O3 -5°; N1-C2-C4-C5 -47°; C2-C4-C5-O6 -109°; C4-C5-N7-C8 146°; N7-C8-C9-C10 30°; hydrogen bond N1-H···N7 2.11 Å | 5.23
4: H12-N1-C2-O3 4°; N1-C2-C4-C5 -162°; C2-C4-C5-O6 -115°; C4-C5-N7-C8 -118°; N7-C8-C9-C10 150° | 8.29

### NC(=O)CC(=O)/N=C\C1CC1

1: H12-N1-C2-O3 166°; N1-C2-C4-C5 38°; C2-C4-C5-O6 -33°; C4-C5-N7-C8 -111°; N7-C8-C9-C10 -149°; hydrogen bond N1-H···O6 1.99 Å | 0.00
2: H12-N1-C2-O3 7°; N1-C2-C4-C5 45°; C2-C4-C5-O6 -47°; C4-C5-N7-C8 -105°; N7-C8-C9-C10 -149°; hydrogen bond N1-H···O6 2.03 Å | 0.14
3: H12-N1-C2-O3 -171°; N1-C2-C4-C5 -23°; C2-C4-C5-O6 23°; C4-C5-N7-C8 -107°; N7-C8-C9-C10 145°; hydrogen bond N1-H···O6 1.95 Å | 1.36